Bond dissociation enthalpies (calculated, isolated molecules, 298.15 K, some bonds left out, machine-learned potential, ±0.5 kcal/mol)

**O=[N+]([O-])c1cncc(S)c1**

| bond | radicals formed | bond dissociation enthalpy (kcal/mol) |
| --- | --- | --- |
| C-N | O=[N+][O-] + Sc1c[c]cnc1 | 71.1 |
| S-H | O=[N+]([O-])c1cncc([S])c1 + [H] (hydrogen atom) | 82.2 |
| C-S | O=[N+]([O-])c1c[c]cnc1 + [SH] (sulfanyl radical) | 87.9 |
| C-H | O=[N+]([O-])c1cn[c]c(S)c1 + [H] (hydrogen atom) | 107.9 |
| C-H | O=[N+]([O-])c1[c]ncc(S)c1 + [H] (hydrogen atom) | 110.2 |
| C-H | O=[N+]([O-])c1[c]c(S)cnc1 + [H] (hydrogen atom) | 115.5 |

**Oc1coc(-c2ccccc2)n1**

| bond | radicals formed | bond dissociation enthalpy (kcal/mol) |
| --- | --- | --- |
| O-H | [O]c1coc(-c2ccccc2)n1 + [H] (hydrogen atom) | 82.1 |
| C-H | Oc1coc(-c2c[c]ccc2)n1 + [H] (hydrogen atom) | 112.9 |
| C-H | Oc1coc(-c2cc[c]cc2)n1 + [H] (hydrogen atom) | 113.0 |
| C-H | Oc1coc(-c2[c]cccc2)n1 + [H] (hydrogen atom) | 113.9 |
| C-O | [OH] (hydroxyl radical) + [c]1coc(-c2ccccc2)n1 | 117.9 |
| C-H | Oc1[c]oc(-c2ccccc2)n1 + [H] (hydrogen atom) | 120.6 |
| C-C | Oc1co[c]n1 + [c]1ccccc1 (phenyl radical) | 128.4 |

**ClCC1=NCCO1**

| bond | radicals formed | bond dissociation enthalpy (kcal/mol) |
| --- | --- | --- |
| C-Cl | [Cl] (chlorine atom) + [CH2]C1=NCCO1 | 73.4 |
| C-H | ClCC1=N[CH]CO1 + [H] (hydrogen atom) | 86.6 |
| C-H | ClCC1=NC[CH]O1 + [H] (hydrogen atom) | 95.6 |
| C-C | [CH2]Cl + [C]1=NCCO1 | 103.7 |

**CC(C)(CO)CBr**

| bond | radicals formed | bond dissociation enthalpy (kcal/mol) |
| --- | --- | --- |
| C-Br | [CH2]C(C)(C)CO + [Br] (bromine atom) | 72.6 |
| C-C | C[C](C)CBr + [CH2]O | 80.8 |
| C-C | [CH3] (methyl radical) + C[C](CO)CBr | 84.5 |
| C-C | C[C](C)CO + [CH2]Br | 89.1 |
| C-O | [CH2]C(C)(C)CBr + [OH] (hydroxyl radical) | 95.6 |
| C-H | CC(C)([CH]O)CBr + [H] (hydrogen atom) | 96.3 |
| C-H | CC(C)([CH]Br)CO + [H] (hydrogen atom) | 99.4 |
| C-H | [CH2]C(C)(CO)CBr + [H] (hydrogen atom) | 102.1 |
| O-H | CC(C)(C[O])CBr + [H] (hydrogen atom) | 105.2 |

**Cc1snnc1O**

| bond | radicals formed | bond dissociation enthalpy (kcal/mol) |
| --- | --- | --- |
| O-H | Cc1snnc1[O] + [H] (hydrogen atom) | 84.4 |
| C-H | [CH2]c1snnc1O + [H] (hydrogen atom) | 87.1 |
| C-C | [CH3] (methyl radical) + Oc1[c]snn1 | 111.4 |
| C-O | Cc1[c]nns1 + [OH] (hydroxyl radical) | 116.1 |

**CS(=O)(=O)c1nc2ccc(S)cc2[nH]1**

| bond | radicals formed | bond dissociation enthalpy (kcal/mol) |
| --- | --- | --- |
| C-S | [CH3] (methyl radical) + O=[S](=O)c1nc2ccc(S)cc2[nH]1 | 74.4 |
| S-H | CS(=O)(=O)c1nc2ccc([S])cc2[nH]1 + [H] (hydrogen atom) | 79.6 |
| C-S | C[S](=O)=O + Sc1ccc2n[c][nH]c2c1 | 83.3 |
| C-S | CS(=O)(=O)c1nc2cc[c]cc2[nH]1 + [SH] (sulfanyl radical) | 87.7 |
| N-H | CS(=O)(=O)C1=Nc2ccc(S)cc2[N]1 + [H] (hydrogen atom) | 99.2 |
| C-H | [CH2]S(=O)(=O)c1nc2ccc(S)cc2[nH]1 + [H] (hydrogen atom) | 104.8 |
| C-H | CS(=O)(=O)c1nc2c[c]c(S)cc2[nH]1 + [H] (hydrogen atom) | 113.3 |
| C-H | CS(=O)(=O)c1nc2ccc(S)[c]c2[nH]1 + [H] (hydrogen atom) | 114.2 |
| C-H | CS(=O)(=O)c1nc2[c]cc(S)cc2[nH]1 + [H] (hydrogen atom) | 114.9 |

**CP(C)c1ncc(N)cn1**

| bond | radicals formed | bond dissociation enthalpy (kcal/mol) |
| --- | --- | --- |
| C-P | [CH3] (methyl radical) + C[P]c1ncc(N)cn1 | 71.6 |
| C-P | C[P]C + Nc1cn[c]nc1 | 83.2 |
| N-H | CP(C)c1ncc([NH])cn1 + [H] (hydrogen atom) | 90.5 |
| C-H | [CH2]P(C)c1ncc(N)cn1 + [H] (hydrogen atom) | 97.7 |
| C-N | CP(C)c1nc[c]cn1 + [NH2] (amino radical) | 104.7 |
| C-H | CP(C)c1n[c]c(N)cn1 + [H] (hydrogen atom) | 105.2 |

**CC(=O)NC(O)C(=O)Cc1ccc(C#N)cc1**

| bond | radicals formed | bond dissociation enthalpy (kcal/mol) |
| --- | --- | --- |
| C-H | CC(=O)N[C](O)C(=O)Cc1ccc(C#N)cc1 + [H] (hydrogen atom) | 74.6 |
| C-C | CC(=O)NC(O)[C]=O + [CH2]c1ccc(C#N)cc1 | 76.0 |
| C-C | CC(=O)N[CH]O + N#Cc1ccc(C[C]=O)cc1 | 79.8 |
| C-O | CC(=O)N[CH]C(=O)Cc1ccc(C#N)cc1 + [OH] (hydroxyl radical) | 81.1 |
| C-N | CC([NH])=O + N#Cc1ccc(CC(=O)[CH]O)cc1 | 82.3 |
| C-H | CC(=O)NC(O)C(=O)[CH]c1ccc(C#N)cc1 + [H] (hydrogen atom) | 83.8 |
| C-C | [CH3] (methyl radical) + N#Cc1ccc(CC(=O)C(O)N[C]=O)cc1 | 90.7 |
| C-C | [CH2]C(=O)C(O)NC(C)=O + N#Cc1cc[c]cc1 | 97.0 |
| C-N | C[C]=O (acetyl radical) + N#Cc1ccc(CC(=O)C([NH])O)cc1 | 97.1 |
| C-H | [CH2]C(=O)NC(O)C(=O)Cc1ccc(C#N)cc1 + [H] (hydrogen atom) | 99.4 |
| O-H | CC(=O)NC([O])C(=O)Cc1ccc(C#N)cc1 + [H] (hydrogen atom) | 106.8 |
| N-H | CC(=O)[N]C(O)C(=O)Cc1ccc(C#N)cc1 + [H] (hydrogen atom) | 109.8 |
| C-H | CC(=O)NC(O)C(=O)Cc1[c]cc(C#N)cc1 + [H] (hydrogen atom) | 113.7 |
| C-H | CC(=O)NC(O)C(=O)Cc1c[c]c(C#N)cc1 + [H] (hydrogen atom) | 114.6 |
| C-C | CC(=O)NC(O)C(=O)Cc1cc[c]cc1 + [C]#N | 133.6 |